Enthalpies of isomers, calculated (isolated molecules, 298.15 K):

**C8H11N5OS (±0.011 eV)**

| isomer | ΔH relative to the lowest isomer listed (eV) |
| --- | --- |
| C=C[C@@H]1C[C@H]1C(=O)n1nnc(NN)c1S | 0.000 |
| C=C[C@@H]1C[C@@H]1C(=O)n1nnc(NN)c1S | 0.019 |

**C10H14FN5O3 (±0.013 eV)**

| isomer | ΔH relative to the lowest isomer listed (eV) |
| --- | --- |
| O=C(CCC[C@@H]1CCN1)O/N=C\n1c(O)nnc1F | 0.000 |
| O=C(CCC[C@@H]1CCN1)O/N=C/n1c(O)nnc1F | 0.288 |

**C10H19NO (±0.01 eV)**

| isomer | ΔH relative to the lowest isomer listed (eV) |
| --- | --- |
| CC[C@H]1CC[C@H](NC(C)=O)CC1 | 0.000 |
| CC[C@H]1CC[C@@H](NC(C)=O)CC1 | 0.073 |

**C8H15FSSi (±0.009 eV)**

| isomer | ΔH relative to the lowest isomer listed (eV) |
| --- | --- |
| C=C[C@@H](F)S/C=C/[Si](C)(C)C | 0.000 |
| C=C[C@@H](F)S/C=C\[Si](C)(C)C | 0.061 |

**C13H10N2 (±0.03 eV)**

| isomer | ΔH relative to the lowest isomer listed (eV) |
| --- | --- |
| CC#Cc1nccc(-c2ccccc2)n1 | 0.000 |
| N#C/C(=C/c1ccc(C#N)cc1)C1CC1 | 0.130 |

**C9H10O4S (±0.01 eV)**

| isomer | ΔH relative to the lowest isomer listed (eV) |
| --- | --- |
| CS(=O)(=O)/C=C\[C@@H](C=O)c1ccco1 | 0.000 |
| CS(=O)(=O)/C=C/[C@@H](C=O)c1ccco1 | 0.040 |

**C6H10OS2 (±0.008 eV)**

| isomer | ΔH relative to the lowest isomer listed (eV) |
| --- | --- |
| C=C[C@@H](S)O/C=C/SC | 0.000 |
| C=C[C@@H](S)O/C=C\SC | 0.003 |

**C6H8ClFO2 (±0.009 eV)**

| isomer | ΔH relative to the lowest isomer listed (eV) |
| --- | --- |
| O=C(/C=C/[C@@H](O)CCl)CF | 0.000 |
| O=C(/C=C\[C@@H](O)CCl)CF | 0.028 |